Isomers, computed (isolated molecules, 298.15 K, ±1.2 kJ/mol):

C13H18N4O

isomer                                       enthalpy above the lowest of these (kJ/mol)
c1ncc2c(n1)COC[C@@H]2CN1CN[C@@H]2CC[C@H]21   116
c1ncc2c(n1)COC[C@@H]2CN1CN[C@H]2CC[C@@H]21   112
c1ncc2c(n1)COC[C@@H]2CN1CN[C@H]2CC[C@H]21    3
c1ncc2c(n1)COC[C@@H]2CN1CN[C@@H]2CC[C@@H]21  0

C9H15NO3

isomer                           enthalpy above the lowest of these (kJ/mol)
COC(=O)[C@@H]1CCC[C@H]1NC(C)=O   3
COC(=O)[C@@H]1CCC[C@@H]1NC(C)=O  0

C14H14F3N3O2

isomer                                        enthalpy above the lowest of these (kJ/mol)
C[C@@H](c1ccccc1)[C@H](OCc1cnncn1)OC(F)(F)F   2
C[C@@H](c1ccccc1)[C@@H](OCc1cnncn1)OC(F)(F)F  0

C13H13NO3

isomer                           enthalpy above the lowest of these (kJ/mol)
C=C/C=C(/Oc1ccccc1)C(=O)NC(C)=O  12
C=C/C=C(\Oc1ccccc1)C(=O)NC(C)=O  0